Conformers (computed, isolated molecules, atoms numbered as in the SMILES, hydrogens last, ±0.004 eV)

C=C/C=C(\N)C(=O)C=O

conformer: shape, relative energy (eV)
1: C1-C2-C3-C4 -177°; C3-C4-N5-H14 164°; C3-C4-C6-O7 -173°; C4-C6-C8-O9 18°, 0.000
2: C1-C2-C3-C4 -24°; C3-C4-N5-H14 -27°; C3-C4-C6-O7 170°; C4-C6-C8-O9 -22°, 0.063
3: C1-C2-C3-C4 179°; C3-C4-N5-H14 -20°; C3-C4-C6-O7 -5°; C4-C6-C8-O9 -15°; hydrogen bond N5-H···O9 2.03 Å, 0.114

CC(=O)O/C=N\C(=O)CCl

1: C1-C2-O4-C5 -179°; C2-O4-C5-N6 178°; C5-N6-C7-O8 82°; N6-C7-C9-Cl10 52°, 0.000
2: C1-C2-O4-C5 -161°; C2-O4-C5-N6 40°; C5-N6-C7-O8 58°; N6-C7-C9-Cl10 177°, 0.103

COP(=O)(OC)OCCC(=O)O

1: C1-O2-P3-O4 42°; O2-P3-O5-C6 -74°; O2-P3-O7-C8 -51°; P3-O7-C8-C9 162°; O7-C8-C9-C10 -68°, 0.000
2: C1-O2-P3-O4 47°; O2-P3-O5-C6 55°; O2-P3-O7-C8 172°; P3-O7-C8-C9 178°; O7-C8-C9-C10 -67°, 0.009
3: C1-O2-P3-O4 51°; O2-P3-O5-C6 174°; O2-P3-O7-C8 -112°; P3-O7-C8-C9 -162°; O7-C8-C9-C10 67°, 0.015
4: C1-O2-P3-O4 -48°; O2-P3-O5-C6 81°; O2-P3-O7-C8 -167°; P3-O7-C8-C9 -97°; O7-C8-C9-C10 -67°, 0.039
5: C1-O2-P3-O4 -28°; O2-P3-O5-C6 47°; O2-P3-O7-C8 -169°; P3-O7-C8-C9 -57°; O7-C8-C9-C10 -61°; hydrogen bond O12-H···O4 1.78 Å, 0.050

CC(=O)Cc1cc(P(C)C)[nH]n1

1: C1-C2-C4-C5 78°; C2-C4-C5-C6 72°; C6-C7-P8-C9 51°, 0.000
2: C1-C2-C4-C5 73°; C2-C4-C5-C6 69°; C6-C7-P8-C9 48°, 0.001
3: C1-C2-C4-C5 79°; C2-C4-C5-C6 79°; C6-C7-P8-C9 49°, 0.002
4: C1-C2-C4-C5 31°; C2-C4-C5-C6 -111°; C6-C7-P8-C9 50°, 0.051